Distorted molecules, calculated positions (Å), displacements from the relaxed shape (Å), forces (eV/Å, ±0.009) and work on the way back, half of force times distance (eV). Atoms in the order of the SMILES, hydrogens last

**C=C[C@H]1C=C[C@H](OC(C)=O)C=C1**

Positions:
C1 2.635 3.239 0.917
C2 1.640 2.431 1.227
C3 1.328 1.509 0.000
C4 1.451 0.076 0.728
C5 0.385 -0.795 0.750
C6 -0.881 -0.506 0.248
O7 -1.266 -1.457 -0.783
C8 -1.705 -2.576 -0.380
C9 -2.233 -3.393 -1.527
O10 -1.765 -2.887 0.836
C11 -0.983 0.877 -0.296
C12 0.011 1.880 -0.444
H13 2.851 4.029 1.788
H14 3.368 3.307 0.118
H15 0.995 2.555 2.008
H16 1.978 1.556 -0.814
H17 2.549 -0.187 0.918
H18 0.587 -1.827 1.117
H19 -1.643 -0.555 0.920
H20 -2.472 -4.484 -1.172
H21 -2.794 -3.094 -2.188
H22 -1.174 -3.698 -2.124
H23 -1.917 1.225 -0.742
H24 -0.222 2.695 -1.005

Displacements:
C1 -0.037 -0.120 -0.088
C2 -0.025 -0.063 0.113
C3 0.024 0.030 -0.058
C4 0.018 -0.013 0.122
C5 -0.040 -0.015 0.064
C6 0.076 -0.038 0.034
O7 0.088 -0.039 0.033
C8 0.062 0.043 -0.006
C9 -0.105 0.121 -0.005
O10 0.059 0.035 0.045
C11 0.098 -0.006 0.108
C12 0.083 0.131 0.032
H13 -0.042 -0.039 0.000
H14 0.067 -0.070 -0.006
H15 -0.050 0.067 0.005
H16 -0.044 -0.043 -0.053
H17 0.137 0.004 -0.058
H18 0.013 -0.064 0.005
H19 0.023 0.033 -0.115
H20 0.086 -0.051 -0.031
H21 0.032 -0.084 -0.003
H22 0.056 0.037 -0.029
H23 0.135 0.087 0.066
H24 0.007 -0.026 -0.078

Forces:
C1 1.518 3.691 4.442
C2 2.321 -0.485 -5.854
C3 -0.499 -1.688 5.159
C4 -0.555 0.055 -2.686
C5 5.774 -1.034 1.852
C6 -1.175 2.014 -2.318
O7 1.338 2.911 -1.596
C8 -2.480 -2.608 3.466
C9 9.514 -7.657 5.956
O10 0.227 0.193 -2.954
C11 1.201 3.804 -2.053
C12 -3.155 -6.884 1.371
H13 -0.110 -1.399 -2.041
H14 -0.613 -0.588 -0.172
H15 -1.447 -0.063 1.864
H16 1.757 0.386 -0.751
H17 -2.010 0.179 0.208
H18 -0.403 0.922 -0.095
H19 -1.941 -0.614 2.362
H20 -0.123 2.328 -0.393
H21 -5.983 3.790 -6.249
H22 -2.552 0.997 1.228
H23 -0.215 -0.707 0.354
H24 -0.386 2.456 -1.100

Work:
C1 0.445
C2 0.344
C3 0.181
C4 0.169
C5 0.048
C6 0.122
O7 0.024
C8 0.143
C9 0.978
O10 0.056
C11 0.063
C12 0.560
H13 -0.030
H14 -0.001
H15 -0.039
H16 0.027
H17 0.143
H18 0.032
H19 0.168
H20 0.059
H21 0.246
H22 0.071
H23 0.034
H24 -0.010

Sum of the work: 3.836 eV. Energy above the relaxed shape: 3.897 eV

**Nc1ccc([C@H]2CC[C@H]([N+](=O)[O-])CC2)cc1**

Positions:
N1 2.322 1.226 -4.727
C2 1.563 0.929 -3.469
C3 0.331 0.341 -3.495
C4 -0.378 -0.031 -2.419
C5 0.261 0.167 -1.139
C6 -0.452 -0.308 0.114
C7 0.145 -1.408 0.784
C8 -0.544 -1.734 2.033
C9 -0.854 -0.627 3.006
N10 -1.645 -1.002 4.103
O11 -2.712 -1.591 3.946
O12 -1.111 -0.949 5.280
C13 -1.509 0.448 2.262
C14 -0.774 0.875 0.999
C15 1.448 0.852 -1.190
C16 2.138 1.174 -2.259
H17 1.717 1.541 -5.447
H18 3.049 2.061 -4.564
H19 -0.128 0.230 -4.561
H20 -1.260 -0.488 -2.537
H21 -1.503 -0.690 -0.274
H22 1.273 -0.971 1.034
H23 0.459 -2.169 0.122
H24 0.036 -2.553 2.612
H25 -1.502 -2.187 1.780
H26 0.149 -0.264 3.422
H27 -2.560 0.069 1.944
H28 -1.741 1.344 2.916
H29 0.193 1.330 1.333
H30 -1.357 1.672 0.552
H31 1.941 0.955 -0.190
H32 3.132 1.553 -2.228

Displacements:
N1 0.023 -0.056 -0.051
C2 -0.030 -0.025 0.046
C3 0.001 -0.031 0.093
C4 -0.039 -0.025 0.011
C5 0.038 -0.013 0.029
C6 0.062 -0.066 0.037
C7 -0.077 -0.053 -0.045
C8 0.009 0.069 -0.031
C9 -0.046 -0.015 0.032
N10 -0.040 0.059 -0.063
O11 -0.001 -0.057 -0.009
O12 -0.011 -0.027 0.010
C13 0.053 -0.047 0.007
C14 0.007 -0.059 -0.021
C15 -0.041 0.089 -0.083
C16 -0.029 0.028 -0.003
H17 0.002 0.071 0.027
H18 0.066 0.052 -0.013
H19 0.003 0.020 -0.007
H20 0.061 -0.033 -0.026
H21 -0.018 -0.049 -0.040
H22 0.061 0.023 -0.090
H23 0.077 0.035 -0.044
H24 0.040 0.022 0.006
H25 0.014 0.037 0.009
H26 0.027 -0.024 0.023
H27 -0.019 -0.042 -0.020
H28 -0.020 0.008 -0.015
H29 0.020 -0.044 0.008
H30 -0.024 -0.041 0.059
H31 -0.023 0.028 -0.042
H32 -0.018 -0.040 -0.047

Forces:
N1 1.455 1.606 2.813
C2 1.993 1.053 -2.779
C3 -1.212 0.194 -5.102
C4 3.570 1.133 3.260
C5 -2.312 -0.577 -2.057
C6 -3.890 2.078 -3.521
C7 5.616 1.842 1.942
C8 -0.219 -4.080 2.269
C9 3.962 1.704 -1.391
N10 -0.043 -3.069 5.315
O11 0.165 0.884 -0.698
O12 -0.942 0.655 -2.791
C13 -3.399 1.945 -0.644
C14 1.133 0.308 1.741
C15 -0.064 -1.329 6.069
C16 1.617 0.783 -2.679
H17 -0.679 0.177 -0.598
H18 -2.248 -2.536 -0.268
H19 0.706 -0.020 1.994
H20 -3.194 -1.569 -0.132
H21 1.626 0.670 0.569
H22 -2.247 -0.980 -0.034
H23 -0.489 -1.372 -0.429
H24 -0.892 1.156 -0.914
H25 -0.200 -0.174 -0.007
H26 -1.489 -0.366 -0.278
H27 1.544 0.445 0.476
H28 0.440 -0.905 -0.630
H29 -0.531 -0.172 -0.335
H30 0.057 -0.130 -0.540
H31 -0.321 0.229 -0.883
H32 0.485 0.417 0.263

Work:
N1 0.100
C2 0.107
C3 0.241
C4 0.066
C5 0.070
C6 0.254
C7 0.309
C8 0.177
C9 0.126
N10 0.257
O11 0.022
O12 0.018
C13 0.138
C14 0.023
C15 0.310
C16 0.008
H17 0.002
H18 0.138
H19 0.006
H20 0.070
H21 0.042
H22 0.078
H23 0.033
H24 0.008
H25 0.005
H26 0.019
H27 0.029
H28 0.003
H29 0.003
H30 0.014
H31 -0.025
H32 0.019

Sum of the work: 2.671 eV. Energy above the relaxed shape: 2.742 eV

**COC(=O)/C=C(\O)CC(C)C**

Positions:
C1 -4.465 1.404 -0.625
O2 -3.369 0.500 -0.796
C3 -2.380 0.644 0.094
O4 -2.419 1.494 0.978
C5 -1.292 -0.288 -0.104
C6 -0.212 -0.257 0.715
O7 -0.090 0.608 1.723
C8 0.964 -1.163 0.574
C9 2.232 -0.548 0.111
C10 2.162 0.359 -1.040
C11 3.432 -1.381 0.245
H12 -4.941 1.246 0.339
H13 -4.123 2.433 -0.691
H14 -5.152 1.176 -1.433
H15 -1.348 -1.000 -0.909
H16 -0.905 1.159 1.721
H17 0.767 -1.886 -0.219
H18 1.078 -1.712 1.511
H19 2.421 0.311 1.083
H20 1.974 -0.328 -1.868
H21 1.353 1.088 -1.019
H22 3.090 0.890 -1.249
H23 4.369 -0.858 0.056
H24 3.296 -2.119 -0.547
H25 3.525 -1.915 1.191

Displacements:
C1 0.000 0.000 0.000
O2 0.000 0.000 0.000
C3 0.000 0.000 0.000
O4 0.000 0.000 0.000
C5 0.000 0.000 0.000
C6 0.000 0.000 0.000
O7 0.000 0.000 0.000
C8 0.000 0.000 0.000
C9 -0.032 -0.143 -0.162
C10 0.000 0.000 0.000
C11 0.000 0.000 0.000
H12 0.000 0.000 0.000
H13 0.000 0.000 0.000
H14 0.000 0.000 0.000
H15 0.000 0.000 0.000
H16 0.000 0.000 0.000
H17 0.000 0.000 0.000
H18 0.000 0.000 0.000
H19 0.000 0.000 0.000
H20 0.000 0.000 0.000
H21 0.000 0.000 0.000
H22 0.000 0.000 0.000
H23 0.000 0.000 0.000
H24 0.000 0.000 0.000
H25 0.000 0.000 0.000

Forces:
C1 -0.047 -0.019 -0.022
O2 0.030 -0.020 0.008
C3 -0.043 0.032 0.023
O4 0.005 -0.016 -0.008
C5 0.050 -0.067 -0.014
C6 0.140 0.313 -0.037
O7 0.004 -0.073 -0.037
C8 -0.738 -1.345 -0.929
C9 1.067 5.762 6.631
C10 -0.225 -0.490 -1.883
C11 0.519 -1.510 -1.067
H12 0.012 0.005 -0.005
H13 0.011 0.022 0.002
H14 0.005 0.006 0.015
H15 0.001 0.004 0.008
H16 -0.011 -0.011 0.002
H17 -0.704 -0.456 0.096
H18 0.224 0.102 -0.083
H19 -0.418 -1.955 -2.206
H20 -0.064 0.374 -0.781
H21 -0.022 -0.170 0.227
H22 0.003 -0.173 0.197
H23 -0.199 0.143 -0.031
H24 0.632 -0.602 -0.085
H25 -0.232 0.144 -0.022

Work:
C1 0.000
O2 0.000
C3 0.000
O4 0.000
C5 0.000
C6 0.000
O7 0.000
C8 0.000
C9 0.966
C10 0.000
C11 0.000
H12 0.000
H13 0.000
H14 0.000
H15 0.000
H16 0.000
H17 0.000
H18 0.000
H19 0.000
H20 0.000
H21 0.000
H22 0.000
H23 0.000
H24 0.000
H25 0.000

Sum of the work: 0.966 eV. Energy above the relaxed shape: 1.095 eV

**N#C[C@@H](CBr)B(O)O**

Positions:
N1 1.817 -1.941 -1.121
C2 1.250 -1.043 -0.559
C3 0.815 0.080 0.032
C4 0.240 1.066 -0.782
Br5 0.092 2.702 0.080
B6 -0.718 -0.572 0.645
O7 -1.700 0.258 1.320
O8 -1.049 -1.945 0.768
H9 1.136 0.294 1.008
H10 -0.425 1.090 -1.706
H11 1.265 1.386 -1.230
H12 -1.630 1.202 1.188
H13 -0.416 -2.353 0.336

Displacements:
N1 0.116 0.073 -0.029
C2 0.031 0.063 0.002
C3 0.291 0.093 -0.084
C4 -0.140 -0.086 0.088
Br5 0.214 -0.092 0.038
B6 0.140 0.000 -0.103
O7 0.075 0.003 0.026
O8 0.092 -0.051 -0.001
H9 -0.028 -0.019 0.067
H10 -0.038 0.120 -0.090
H11 -0.056 0.008 0.130
H12 -0.089 0.016 -0.057
H13 0.070 0.098 -0.007

Forces:
N1 -2.307 2.579 1.864
C2 5.119 -5.664 -4.008
C3 -6.722 -3.225 4.333
C4 3.956 4.955 -5.702
Br5 -1.134 1.990 1.452
B6 -2.421 -0.389 3.121
O7 2.030 -1.922 -1.826
O8 -3.564 6.052 2.326
H9 1.272 0.889 0.824
H10 0.352 -1.239 1.824
H11 -1.698 -0.223 -0.934
H12 0.318 0.244 -0.024
H13 4.798 -4.046 -3.251

Work:
N1 0.067
C2 0.103
C3 1.310
C4 0.741
Br5 0.185
B6 0.330
O7 -0.050
O8 0.319
H9 -0.001
H10 0.163
H11 0.014
H12 0.012
H13 0.019

Sum of the work: 3.212 eV. Energy above the relaxed shape: 3.530 eV

**CC#C/C=C(/CC(C)=O)C1CC1**

Positions:
C1 4.111 0.750 1.043
C2 2.708 0.474 1.182
C3 1.532 0.230 1.218
C4 0.080 0.039 1.368
C5 -0.727 -0.504 0.425
C6 -2.232 -0.618 0.716
C7 -3.015 0.168 -0.218
C8 -2.917 1.659 -0.132
O9 -3.811 -0.330 -1.072
C10 -0.322 -1.067 -0.883
C11 0.703 -0.279 -1.733
C12 1.042 -1.707 -1.260
H13 4.558 0.258 0.204
H14 4.338 1.874 0.992
H15 4.599 0.423 1.904
H16 -0.346 0.325 2.262
H17 -2.415 -0.401 1.802
H18 -2.532 -1.738 0.594
H19 -1.797 1.917 -0.386
H20 -3.110 2.029 0.923
H21 -3.558 2.204 -0.746
H22 -1.165 -1.452 -1.441
H23 0.466 -0.264 -2.831
H24 1.155 0.502 -1.360
H25 1.030 -2.544 -1.941
H26 1.717 -1.742 -0.456

Displacements:
C1 0.007 0.017 -0.029
C2 0.036 0.003 0.005
C3 0.047 -0.013 -0.006
C4 -0.004 0.025 0.025
C5 -0.001 0.034 0.007
C6 -0.034 0.051 -0.002
C7 0.011 -0.010 0.021
C8 -0.070 -0.010 0.013
O9 -0.042 0.003 -0.025
C10 0.027 -0.037 0.046
C11 0.019 0.062 0.061
C12 0.064 -0.016 -0.036
H13 0.035 0.031 0.000
H14 0.045 0.074 0.024
H15 -0.029 0.042 -0.055
H16 0.014 0.004 -0.020
H17 -0.016 -0.053 0.062
H18 -0.009 -0.036 -0.001
H19 0.021 -0.010 0.008
H20 -0.089 0.022 0.046
H21 -0.028 0.037 0.080
H22 0.022 -0.011 0.035
H23 0.007 -0.001 0.016
H24 -0.044 0.002 -0.001
H25 0.075 0.000 -0.057
H26 0.029 -0.002 -0.042

Forces:
C1 0.138 2.349 -0.476
C2 0.017 0.136 -0.369
C3 -2.289 -0.244 0.439
C4 1.850 -0.744 -2.375
C5 0.094 -0.405 0.751
C6 1.093 -3.320 1.439
C7 -3.983 0.366 -3.027
C8 3.230 0.379 1.962
O9 2.391 0.807 2.299
C10 0.775 0.579 -0.998
C11 -2.944 -5.835 -3.545
C12 -1.461 1.784 0.282
H13 0.120 -0.187 -0.574
H14 -0.487 -1.536 -0.160
H15 1.000 -0.644 1.459
H16 -0.706 0.747 1.777
H17 0.009 0.298 -1.077
H18 0.455 1.851 0.043
H19 -2.069 -0.207 0.558
H20 0.477 -0.586 -1.027
H21 -1.024 0.412 -1.334
H22 0.083 0.022 -0.060
H23 0.186 0.345 1.302
H24 2.301 3.713 2.044
H25 -0.075 0.180 -0.086
H26 0.819 -0.261 0.756

Work:
C1 -0.027
C2 0.000
C3 0.054
C4 0.043
C5 0.004
C6 0.105
C7 0.056
C8 0.102
O9 0.078
C10 0.023
C11 0.317
C12 0.066
H13 0.001
H14 0.070
H15 0.068
H16 0.021
H17 0.041
H18 0.035
H19 0.018
H20 0.051
H21 0.031
H22 0.000
H23 -0.011
H24 0.048
H25 0.000
H26 0.004

Sum of the work: 1.199 eV. Energy above the relaxed shape: 1.192 eV